Computed bond lengths and angles of CN(C)[C@@]1(Br)CCC[C@@H]([P@@](C)CC#N)[C@@H]1C(F)(F)F (isolated molecules, atoms numbered as in the SMILES, hydrogens last):

bond: length (Å)
- C1-N2: 1.456
- N2-C3: 1.460
- N2-C4: 1.418
- C4-Br5: 2.069
- C4-C6: 1.529
- C6-C7: 1.525
- C7-C8: 1.521
- C8-C9: 1.531
- C9-P10: 1.870
- P10-C11: 1.838
- P10-C12: 1.877
- C12-C13: 1.454
- C13#N14: 1.158
- C9-C15: 1.554
- C15-C16: 1.534
- C16-F17: 1.341
- C16-F18: 1.338
- C16-F19: 1.333
- C15-C4: 1.549

angle: value (degrees)
- C1-N2-C3: 108.7
- C1-N2-C4: 116.8
- C3-N2-C4: 116.4
- N2-C4-Br5: 109.0
- N2-C4-C6: 114.0
- N2-C4-C15: 108.0
- Br5-C4-C6: 102.5
- Br5-C4-C15: 111.7
- C6-C4-C15: 111.6
- C4-C6-C7: 113.0
- C6-C7-C8: 110.0
- C7-C8-C9: 110.9
- C8-C9-P10: 109.9
- C8-C9-C15: 112.1